Distorted molecules: computed positions (bohr) and forces (hartree/bohr, ±0.00018); atoms in the order of the SMILES, hydrogens last

**NBCc1ccc(N)cc1**

Energy above the relaxed shape: 0.0810 hartree

atom,x (bohr),y (bohr),z (bohr),Fx (hartree/bohr),Fy (hartree/bohr),Fz (hartree/bohr)
N1,-2.384,3.131,3.857,0.0378,-0.0403,-0.0673
B2,-1.050,5.029,2.559,0.0128,-0.0661,-0.0290
C3,0.628,4.163,-0.010,0.0224,0.0226,0.0545
C4,0.609,1.471,-0.569,-0.0250,-0.0681,-0.0213
C5,2.263,-0.323,0.428,0.0363,0.0952,0.0374
C6,2.227,-2.797,-0.089,0.1235,-0.0424,0.0872
C7,0.581,-3.890,-1.497,-0.1082,-0.0443,-0.0772
N8,0.143,-6.420,-1.980,0.1359,-0.0304,0.1419
C9,-1.332,-2.430,-2.519,-0.0111,0.0687,-0.0099
C10,-1.272,0.199,-2.087,0.0220,0.0017,0.0155
H11,-2.328,1.194,3.249,0.0021,0.0462,0.0106
H12,-3.289,3.305,5.394,-0.0312,0.0114,0.0499
H13,-1.046,7.071,3.111,-0.0028,0.0366,0.0144
H14,2.745,4.744,0.406,-0.0432,-0.0026,-0.0136
H15,-0.255,5.260,-1.463,0.0055,0.0094,-0.0158
H16,3.787,0.554,1.719,-0.0213,-0.0228,-0.0200
H17,3.833,-4.015,0.926,-0.0372,0.0243,-0.0252
H18,1.930,-7.475,-1.603,-0.0579,0.0242,-0.0134
H19,-0.498,-6.881,-3.495,-0.0468,-0.0258,-0.1136
H20,-2.818,-3.063,-3.810,0.0079,-0.0073,0.0093
H21,-2.646,1.398,-2.869,-0.0214,0.0097,-0.0144

Bond to hydrogen, length, relaxed length, force on H away from its neighbour:
N1–H11 2.031 1.903 -0.0472
N1–H12 1.792 1.896 0.0597
B2–H13 2.115 2.258 0.0391
C3–H14 2.234 2.068 -0.0441
C3–H15 2.023 2.069 0.0140
C5–H16 2.181 2.047 -0.0359
C6–H17 2.257 2.045 -0.0509
N8–H18 2.109 1.903 -0.0636
N8–H19 1.708 1.902 0.1253
C9–H20 2.068 2.046 -0.0092
C10–H21 1.984 2.047 0.0264

**CS(=O)(=O)[C@H](O)Cc1ccc(C(F)(F)F)cc1**

Energy above the relaxed shape: 0.0846 hartree

atom,x (bohr),y (bohr),z (bohr),Fx (hartree/bohr),Fy (hartree/bohr),Fz (hartree/bohr)
C1,-1.995,-5.666,-5.208,0.0022,-0.0883,0.0865
S2,-1.327,-4.278,-2.259,0.0760,0.0521,-0.0151
O3,-1.905,-5.853,-0.145,-0.0042,-0.0060,-0.0021
O4,1.257,-3.122,-2.551,-0.0494,-0.0307,0.0099
C5,-3.295,-1.571,-2.286,-0.0460,0.0188,0.0348
O6,-2.683,0.215,-4.088,0.0150,-0.0039,-0.0083
C7,-3.596,-0.275,0.465,0.0321,-0.0659,-0.0086
C8,-1.102,0.897,1.301,-0.0682,0.0397,-0.0232
C9,0.495,-0.180,2.911,0.0232,-0.1393,0.0353
C10,2.696,0.794,3.662,0.0496,0.0577,0.0037
C11,3.229,3.427,2.899,-0.0074,-0.1113,0.0391
C12,5.489,4.538,3.654,0.0929,0.0558,0.0865
F13,5.147,6.249,5.828,-0.0026,-0.0415,-0.0285
F14,6.484,6.120,2.058,0.0077,0.0054,-0.0287
F15,7.483,2.949,4.423,-0.0442,0.0182,-0.0136
C16,1.587,4.664,1.530,-0.0655,0.0202,-0.0551
C17,-0.660,3.375,0.689,0.0285,0.0205,0.0092
H18,-3.877,-6.463,-4.980,0.0013,-0.0054,-0.0072
H19,-0.483,-7.139,-5.317,-0.0164,0.0108,-0.0071
H20,-1.905,-4.345,-6.491,0.0079,0.0692,-0.0711
H21,-5.228,-2.274,-2.703,0.0101,0.0030,-0.0023
H22,-0.912,0.650,-3.847,-0.0059,-0.0025,-0.0007
H23,-4.206,-1.924,1.741,0.0083,0.0303,-0.0132
H24,-5.076,1.043,0.176,-0.0115,0.0144,0.0025
H25,0.301,-2.439,3.327,-0.0027,0.0593,-0.0071
H26,4.184,-0.258,4.676,-0.0159,0.0076,-0.0051
H27,1.996,6.561,0.875,-0.0045,-0.0005,0.0026
H28,-2.037,4.361,-0.360,-0.0105,0.0123,-0.0131

Bond to hydrogen, length, relaxed length, force on H away from its neighbour:
C1–H18 2.056 2.053 0.0001
C1–H19 2.114 2.055 -0.0189
C1–H20 1.844 2.052 0.0994
C5–H21 2.099 2.060 -0.0099
O6–H22 1.839 1.825 -0.0064
C7–H23 2.172 2.059 -0.0331
C7–H24 2.003 2.061 0.0176
C9–H25 2.305 2.044 -0.0592
C10–H26 2.085 2.041 -0.0177
C16–H27 2.048 2.040 -0.0022
C17–H28 1.992 2.045 0.0202

**FC(F)/C=C/C=C/C=C/C(F)F**

Energy above the relaxed shape: 0.0202 hartree

atom,x (bohr),y (bohr),z (bohr),Fx (hartree/bohr),Fy (hartree/bohr),Fz (hartree/bohr)
F1,-5.607,3.407,-7.408,0.0116,0.0062,0.0018
C2,-3.378,4.246,-6.320,-0.0116,-0.0499,0.0259
F3,-3.976,6.022,-4.659,-0.0056,0.0206,0.0085
C4,-2.165,2.001,-4.922,-0.0103,0.0013,-0.0539
C5,-1.569,2.004,-2.487,0.0064,-0.0044,-0.0103
C6,-0.307,-0.143,-1.353,-0.0075,0.0661,0.0828
C7,0.322,0.096,1.214,0.0101,-0.0801,-0.0720
C8,1.500,-2.050,2.489,0.0048,0.0059,-0.0118
C9,2.200,-2.004,4.903,-0.0018,0.0168,0.0185
C10,3.400,-4.165,6.136,0.0322,-0.0189,0.0033
F11,5.772,-3.515,7.108,-0.0130,0.0005,-0.0122
F12,2.120,-4.948,8.172,-0.0152,-0.0015,0.0119
H13,-2.222,4.996,-7.764,0.0111,0.0101,-0.0173
H14,-1.824,0.390,-6.271,-0.0013,0.0149,0.0217
H15,-1.965,3.720,-1.442,0.0019,-0.0047,0.0058
H16,0.076,-1.718,-2.427,0.0079,-0.0349,-0.0190
H17,0.028,1.700,2.233,-0.0123,0.0443,0.0235
H18,1.990,-3.725,1.364,-0.0068,0.0069,0.0035
H19,1.920,-0.355,6.155,-0.0006,-0.0097,-0.0105
H20,3.679,-5.847,4.935,0.0000,0.0107,-0.0002

Bond to hydrogen, length, relaxed length, force on H away from its neighbour:
C2–H13 1.996 2.061 0.0227
C4–H14 2.129 2.047 -0.0252
C5–H15 2.048 2.047 -0.0013
C6–H16 1.944 2.050 0.0403
C7–H17 1.923 2.050 0.0513
C8–H18 2.076 2.052 -0.0091
C9–H19 2.089 2.047 -0.0139
C10–H20 2.086 2.058 -0.0085

**NC(=O)NC(=S)N[SiH3]**

Energy above the relaxed shape: 0.0180 hartree

atom,x (bohr),y (bohr),z (bohr),Fx (hartree/bohr),Fy (hartree/bohr),Fz (hartree/bohr)
N1,3.778,-2.438,-3.874,0.0270,0.1155,-0.0265
C2,2.460,-0.832,-2.296,0.0058,0.0439,-0.0150
O3,2.728,1.508,-2.181,0.0116,-0.0398,-0.0100
N4,0.584,-1.990,-1.013,-0.0139,-0.0597,0.0048
C5,-1.119,-1.056,0.686,-0.0079,0.0360,0.0158
S6,-3.231,-2.874,2.142,0.0053,-0.0012,-0.0055
N7,-0.966,1.470,1.113,-0.0489,-0.0274,0.0328
Si8,-3.136,2.993,3.227,0.0362,-0.0024,0.0092
H9,5.366,-1.533,-4.719,-0.0342,-0.0244,0.0190
H10,3.876,-4.156,-3.478,0.0074,-0.0758,0.0163
H11,0.326,-3.913,-1.228,0.0046,0.0188,-0.0002
H12,0.328,2.328,0.140,0.0303,0.0229,-0.0228
H13,-5.709,2.670,2.509,-0.0157,-0.0009,-0.0068
H14,-2.286,5.695,3.148,-0.0045,-0.0076,-0.0028
H15,-2.675,2.059,5.853,-0.0030,0.0021,-0.0081

Bond to hydrogen, length, relaxed length, force on H away from its neighbour:
N1–H9 2.014 1.896 -0.0459
N1–H10 1.766 1.895 0.0778
N4–H11 1.952 1.903 -0.0191
N7–H12 1.832 1.923 0.0442
Si8–H13 2.691 2.774 0.0169
Si8–H14 2.834 2.787 -0.0085
Si8–H15 2.825 2.774 -0.0087

**CP(C)C[C@H](N=O)OC(F)(F)F**

Energy above the relaxed shape: 0.0059 hartree

atom,x (bohr),y (bohr),z (bohr),Fx (hartree/bohr),Fy (hartree/bohr),Fz (hartree/bohr)
C1,2.525,0.425,5.104,0.0002,-0.0002,0.0001
P2,0.847,-1.293,2.601,0.0000,0.0002,0.0000
C3,-2.328,0.004,3.106,0.0004,0.0000,0.0006
C4,1.958,0.663,-0.082,-0.0006,-0.0017,-0.0005
C5,1.046,-0.253,-2.628,0.0086,-0.0443,-0.0064
N6,2.620,1.093,-4.587,0.0002,-0.0018,0.0004
O7,1.436,2.445,-5.966,-0.0004,-0.0001,-0.0001
O8,-1.557,0.276,-2.878,0.0019,-0.0017,0.0004
C9,-2.905,-1.384,-4.255,0.0001,-0.0003,-0.0011
F10,-3.156,-3.597,-3.062,-0.0002,0.0000,0.0002
F11,-1.854,-1.882,-6.489,-0.0004,0.0001,0.0003
F12,-5.174,-0.428,-4.619,-0.0001,0.0000,0.0001
H13,4.550,0.085,4.951,-0.0002,0.0000,0.0000
H14,2.171,2.454,5.018,0.0000,0.0002,0.0000
H15,1.900,-0.279,6.935,0.0000,0.0000,-0.0001
H16,-2.993,-0.642,4.946,-0.0001,0.0001,-0.0001
H17,-3.624,-0.699,1.676,-0.0003,0.0000,-0.0003
H18,-2.338,2.065,3.076,0.0001,-0.0001,0.0000
H19,4.018,0.562,-0.088,0.0004,0.0000,0.0000
H20,1.418,2.645,0.147,-0.0002,-0.0001,-0.0002
H21,1.482,-2.461,-2.933,-0.0095,0.0496,0.0068

Bond to hydrogen, length, relaxed length, force on H away from its neighbour:
C1–H13 2.059 2.059 -0.0002
C1–H14 2.061 2.061 0.0002
C1–H15 2.059 2.059 -0.0001
C3–H16 2.060 2.060 -0.0001
C3–H17 2.054 2.054 0.0004
C3–H18 2.061 2.061 -0.0001
C4–H19 2.062 2.062 0.0004
C4–H20 2.067 2.067 -0.0001
C5–H21 2.271 2.064 -0.0510

**OB(O)[C@H](c1ccccc1)c1ccco1**

Energy above the relaxed shape: 0.0248 hartree

atom,x (bohr),y (bohr),z (bohr),Fx (hartree/bohr),Fy (hartree/bohr),Fz (hartree/bohr)
O1,-4.461,-3.470,2.314,-0.0003,-0.0002,0.0001
B2,-2.286,-3.421,0.949,0.0005,-0.0001,0.0000
O3,-1.934,-5.166,-0.904,-0.0006,-0.0001,0.0001
C4,-0.324,-1.227,1.598,0.0013,-0.0043,-0.0024
C5,-1.273,1.224,0.429,-0.0058,0.0179,0.0431
C6,-1.455,1.500,-2.189,-0.0021,0.0055,0.0070
C7,-2.346,3.737,-3.238,0.0002,-0.0002,-0.0011
C8,-3.071,5.730,-1.688,0.0026,-0.0061,0.0048
C9,-2.900,5.471,0.919,0.0105,-0.0253,0.0396
C10,-1.995,3.209,2.209,-0.0137,0.0218,-0.2156
C11,2.340,-1.780,0.880,0.0004,-0.0006,0.0001
C12,4.581,-1.478,2.085,0.0007,-0.0001,-0.0003
C13,6.514,-2.309,0.375,-0.0002,0.0002,0.0005
C14,5.313,-3.061,-1.748,0.0000,-0.0001,-0.0001
O15,2.761,-2.762,-1.486,-0.0006,0.0001,-0.0001
H16,-5.582,-4.776,1.739,0.0002,0.0001,0.0002
H17,-0.324,-4.974,-1.721,0.0004,0.0001,-0.0002
H18,-0.344,-0.981,3.645,0.0003,-0.0003,-0.0004
H19,-0.897,-0.040,-3.412,0.0003,-0.0004,0.0012
H20,-2.478,3.919,-5.269,0.0001,0.0000,0.0002
H21,-3.765,7.470,-2.504,0.0001,-0.0003,0.0013
H22,-3.461,7.008,2.140,-0.0017,0.0043,-0.0022
H23,-1.886,3.036,3.999,0.0075,-0.0120,0.1240
H24,4.827,-0.733,3.959,0.0000,0.0000,0.0002
H25,8.521,-2.332,0.692,0.0000,-0.0001,-0.0001
H26,5.937,-3.817,-3.525,0.0001,0.0000,0.0001

Bond to hydrogen, length, relaxed length, force on H away from its neighbour:
O1–H16 1.815 1.815 -0.0003
O3–H17 1.816 1.816 0.0005
C4–H18 2.062 2.062 -0.0004
C6–H19 2.044 2.044 -0.0003
C7–H20 2.043 2.043 -0.0002
C8–H21 2.043 2.043 -0.0008
C9–H22 2.042 2.042 0.0024
C10–H23 1.802 2.046 0.1248
C12–H24 2.032 2.032 0.0002
C13–H25 2.032 2.032 0.0000
C14–H26 2.029 2.029 -0.0001